Computed geometry and vibrations (gas phase, Å, at the energy minimum):

**C=CN1CC[C@@H](C(N)=O)CC1=O, C8H12N2O2**

Harmonic vibrations (cm^-1): 43, 63, 75, 137, 166, 249, 262, 288, 293, 357, 384, 406, 470, 522, 541, 566, 594, 625, 702, 708, 723, 751, 842, 869, 909, 919, 978, 994, 1022, 1056, 1081, 1100, 1124, 1130, 1184, 1234, 1261, 1298, 1323, 1328, 1343, 1358, 1373, 1386, 1408, 1453, 1467, 1483, 1497, 1536, 1638, 1685, 1728, 1755, 3025, 3053, 3055, 3071, 3085, 3113, 3127, 3178, 3235, 3270, 3600, 3734
Zero-point energy: 528 kJ/mol
Entropy at 298.15 K (vibrations below 60 cm^-1 counted as 60): 440.9 J/(mol K)
Rotational constants (GHz): 1.402, 0.758, 0.656

24
C=CN1CC[C@@H](C(N)=O)CC1=O
C 0.760 1.152 0.574
H 2.179 -1.211 -2.299
H 2.342 -0.096 -0.990
C 1.157 -1.774 -0.646
H 2.464 0.046 1.128
H -2.643 3.036 -1.584
H 1.238 -2.184 1.409
H -2.301 -0.034 0.407
H -2.906 1.241 -1.245
C -2.290 2.120 -1.139
C -1.120 2.130 -0.496
C 1.387 -0.046 1.256
H -1.132 -2.275 0.691
N -0.541 1.026 0.142
C -0.681 -1.325 0.968
H -0.904 -1.130 2.017
N 2.002 -0.971 -1.340
H -0.514 3.019 -0.423
C 0.831 -1.381 0.792
O 0.672 -2.779 -1.133
H -1.314 -0.574 -0.945
O 1.396 2.183 0.436
H 1.195 0.064 2.325
C -1.277 -0.237 0.095

**C=CN1CC[C@@H](C)CC1=O, C8H13NO**

Harmonic vibrations (cm^-1): 76, 104, 140, 215, 226, 241, 272, 300, 365, 412, 466, 483, 577, 597, 668, 714, 724, 835, 860, 892, 934, 971, 988, 1011, 1027, 1058, 1095, 1135, 1140, 1188, 1200, 1276, 1294, 1301, 1311, 1328, 1351, 1367, 1388, 1414, 1417, 1449, 1463, 1472, 1495, 1506, 1506, 1532, 1683, 1736, 3010, 3011, 3028, 3029, 3035, 3073, 3086, 3104, 3110, 3114, 3177, 3233, 3268
Zero-point energy: 529 kJ/mol
Entropy at 298.15 K (vibrations below 60 cm^-1 counted as 60): 402.6 J/(mol K)
Rotational constants (GHz): 2.437, 0.963, 0.715

23
C=CN1CC[C@@H](C)CC1=O
H 1.769 -0.835 -0.226
H -0.904 -1.288 1.137
C 1.049 -2.849 -0.085
H -0.956 -1.589 -1.346
H -0.722 1.015 1.823
O -0.853 0.956 -2.464
C -0.046 -0.980 -1.349
C 0.090 -0.834 1.089
C -0.030 0.675 1.051
H 0.103 -3.381 0.028
H 1.528 -3.208 -0.995
H -1.245 2.810 -1.270
C -0.814 3.398 0.715
H 0.941 1.134 1.262
H 0.459 -1.179 -2.293
N -0.517 1.179 -0.227
H 1.686 -3.109 0.760
H -1.136 4.413 0.543
H -0.442 3.151 1.697
C 0.806 -1.350 -0.146
C -0.888 2.525 -0.293
H 0.620 -1.115 1.999
C -0.498 0.462 -1.410